Proton affinities of CCCCCCCC(N)=O (computed, isolated molecules, 298.15 K, from a machine-learned potential, ±0.5 kcal/mol)

| ion formed | atom | proton affinity (kcal/mol) |
| --- | --- | --- |
| CCCCCCCC(N)=[OH+] | O | 212.5 |